Distorted molecules: computed positions (Å) and forces (kcal/mol/Å, ±0.2); atoms in the order of the SMILES, hydrogens last

N[C@@H](C(=O)NCC1CC1)c1ccco1

Energy above the relaxed shape: 131.2 kcal/mol

28
positions, forces
N 0.371 -0.684 -2.259 -25.7 -1.0 -128.3
C 1.038 -0.365 -1.069 -144.5 203.0 -58.5
C 0.071 0.022 0.142 90.2 -48.6 64.5
O 0.625 -0.018 1.311 -57.4 20.0 -73.9
N -1.183 0.153 -0.170 -100.1 -33.4 -92.8
C -2.388 0.218 0.694 256.5 193.8 117.0
C -2.724 1.782 0.716 84.0 -110.7 160.1
C -1.774 2.716 1.391 18.4 70.1 -31.4
C -3.112 2.446 1.986 52.0 -86.2 61.9
C 1.984 -1.157 -0.696 241.3 -211.2 31.0
C 2.374 -2.068 0.278 -37.4 62.0 32.6
C 3.566 -2.739 -0.001 29.3 -6.0 -80.0
C 3.864 -2.381 -1.380 -61.9 -10.3 144.5
O 2.962 -1.515 -1.750 -34.5 55.8 -38.5
H -0.041 -1.582 -2.349 -2.6 -25.4 7.4
H 0.878 -0.521 -3.266 -28.3 -7.0 89.3
H 1.317 0.674 -1.509 18.6 -19.4 40.5
H -1.494 -0.048 -1.207 43.1 16.0 56.8
H -1.871 -0.057 1.705 -38.5 9.2 -30.2
H -3.143 -0.255 0.493 -171.5 -131.4 -64.5
H -3.101 2.093 -0.075 -83.1 62.1 -160.1
H -0.820 2.334 1.764 -16.1 -2.3 9.6
H -1.618 3.791 0.937 -9.5 -54.3 14.8
H -3.107 1.844 2.961 4.3 10.5 -38.9
H -3.961 2.971 1.999 -57.1 68.6 -6.7
H 1.841 -1.855 1.194 7.4 -22.2 10.6
H 4.167 -3.453 0.555 -11.6 7.0 2.8
H 4.626 -2.706 -1.977 34.8 -8.6 -39.6

CC[C@H]1C=C[C@@H](C(C)=O)C=C1

Energy above the relaxed shape: 12.6 kcal/mol

25
positions, forces
C -1.617 0.282 -1.622 -0.3 23.6 -52.5
C -2.278 -0.518 -0.575 -68.2 25.9 17.2
C -1.418 -0.778 0.609 -7.7 -1.3 58.5
C -0.296 -1.648 0.277 68.9 -3.2 7.9
C 1.021 -1.365 0.550 -31.0 -15.9 -15.9
C 1.492 -0.095 1.237 -14.0 -43.6 2.3
C 2.487 0.603 0.378 35.1 22.4 -1.0
C 2.040 1.138 -0.959 -22.2 9.6 3.1
O 3.635 0.755 0.779 -16.2 -3.3 -9.3
C 0.320 0.741 1.598 52.8 38.6 20.5
C -0.916 0.493 1.320 -96.7 -15.9 -12.6
H -2.300 0.474 -2.505 15.4 -2.5 24.6
H -1.210 1.255 -1.290 -10.1 -10.8 2.1
H -0.775 -0.255 -2.030 9.5 -5.4 -4.3
H -2.725 -1.448 -0.954 9.8 2.7 -1.0
H -3.192 0.071 -0.207 24.3 -16.2 -8.9
H -2.069 -1.351 1.366 17.4 17.6 -18.8
H -0.516 -2.591 -0.195 -1.5 -4.9 -3.6
H 1.788 -2.096 0.246 -9.1 10.1 5.5
H 2.049 -0.426 2.127 -3.1 8.7 -1.3
H 1.186 1.869 -0.797 21.8 -21.4 -6.9
H 1.683 0.303 -1.571 -4.2 5.0 2.4
H 2.855 1.621 -1.483 2.5 2.5 3.5
H 0.563 1.672 2.115 -1.6 -5.1 -0.4
H -1.750 1.182 1.665 28.6 -17.3 -11.1